## Calculated proton affinities (isolated molecules, 298.15 K, from a machine-learned potential, ±0.02 eV)

### O=C(CO)CB(O)O

{"ion_formed": "O=C(C[OH2+])CB(O)O", "atom": "O", "proton_affinity_ev": 8.196}
{"ion_formed": "O=C(CO)CB(O)[OH2+]", "atom": "O", "proton_affinity_ev": 7.614}

### O=C(CO)CC(F)(F)F

{"ion_formed": "OCC(=[OH+])CC(F)(F)F", "atom": "O", "proton_affinity_ev": 8.204}
{"ion_formed": "O=C(C[OH2+])CC(F)(F)F", "atom": "O", "proton_affinity_ev": 7.984}

### O=C(CO)CC1CO1

{"ion_formed": "O=C(CO)CC1C[OH+]1", "atom": "O", "proton_affinity_ev": 8.814}
{"ion_formed": "OCC(=[OH+])CC1CO1", "atom": "O", "proton_affinity_ev": 8.659}